## Reaction enthalpies from bond strengths (computed, isolated molecules, 298.15 K, bond dissociation enthalpies in kJ/mol, ±3 kJ/mol)

CSC1CCC(C(CCOc2ccc(O)cc2)C(=O)O)C1 + hydrogen chloride, Cl -> CSC1CCC(Cl)(C(CCOc2ccc(O)cc2)C(=O)O)C1 + hydrogen, [H][H]: ΔH 51.3 kJ/mol
  broken: C-H in CSC1CCC(C(CCOc2ccc(O)cc2)C(=O)O)C1 393.2, Cl-H in hydrogen chloride, Cl 431.1
  formed: C-Cl in CSC1CCC(Cl)(C(CCOc2ccc(O)cc2)C(=O)O)C1 337.6, H-H in hydrogen, [H][H] 435.4